Computed bonds broken and formed (isolated molecules, 298.15 K, bond dissociation enthalpies in kJ/mol, machine-learned potential, ±2 kJ/mol)

CC(C)N(N)C(=O)O + ClCl -> CC(CCl)N(N)C(=O)O + Cl
Broken: C-H in CC(C)N(N)C(=O)O 431, Cl-Cl in ClCl 242
Formed: C-Cl in CC(CCl)N(N)C(=O)O 361, H-Cl in Cl 431
ΔH = 673 - 792 = -119 kJ/mol